Calculated geometry and vibrations (gas phase, Å, at the energy minimum)

**C=C(C)CC(O)(O)Cc1ccccc1, C12H16O2**

30
C=C(C)CC(O)(O)Cc1ccccc1
C 1.287 3.701 -0.394
C -1.169 -1.625 0.840
C 0.494 2.716 0.181
H -0.290 -3.230 -1.299
C 3.239 2.342 -0.043
H -0.424 -2.229 1.361
C 1.063 1.532 0.655
C -3.204 -2.199 -0.439
H 0.811 -0.191 1.891
O -1.343 0.373 -0.521
C 0.206 0.449 1.249
H -0.575 2.854 0.256
H -1.855 -1.211 1.579
C -0.446 -0.442 0.187
O 0.520 -0.988 -0.683
H -3.736 -1.399 0.060
H -0.591 0.883 1.853
H -3.751 -2.786 -1.164
H 0.832 4.613 -0.756
H 3.278 4.286 -0.953
H -1.867 -0.210 -1.082
C -1.184 -3.598 -0.799
C 2.662 3.517 -0.508
H 0.997 -0.247 -1.071
H -0.859 -4.314 -0.042
C -1.926 -2.468 -0.151
H 2.894 0.444 0.901
H 4.306 2.192 -0.123
H -1.812 -4.120 -1.519
C 2.442 1.357 0.534

Vibrational wavenumbers, cm⁻¹: 37, 50, 67, 71, 126, 164, 192, 226, 258, 294, 336, 372, 402, 414, 418, 439, 448, 470, 487, 568, 578, 629, 663, 712, 735, 778, 823, 842, 862, 864, 913, 922, 928, 938, 990, 993, 1006, 1019, 1024, 1039, 1052, 1074, 1082, 1112, 1151, 1173, 1201, 1202, 1234, 1282, 1290, 1329, 1338, 1345, 1365, 1373, 1413, 1448, 1454, 1475, 1483, 1488, 1490, 1508, 1533, 1632, 1654, 1694, 3035, 3054, 3059, 3105, 3108, 3115, 3135, 3138, 3171, 3182, 3191, 3200, 3208, 3228, 3756, 3782
Zero-point energy: 160.7 kcal/mol
Entropy at 298.15 K (vibrations below 60 cm^-1 counted as 60): 488.1 J/(mol K)
Rotational constants (GHz): 1.884, 0.338, 0.316

**C=C[C@H](N/C=C/c1ccc(F)cc1)B(O)O, C11H13BFNO2**

29
C=C[C@H](N/C=C/c1ccc(F)cc1)B(O)O
H -2.057 -2.132 1.415
H 0.793 -0.172 -0.216
C -0.101 -4.782 0.753
C 0.025 2.333 -0.137
H 2.214 1.964 -2.835
N -1.205 1.610 0.098
B -0.192 3.889 0.117
H 1.798 -4.756 -0.224
C -1.211 -2.688 1.034
H -1.266 5.213 1.044
H 1.248 4.451 -1.039
C 0.961 -4.167 0.121
C -0.138 -0.573 0.163
C -1.184 0.253 0.348
O 0.618 4.834 -0.422
C -0.162 -2.019 0.388
C 0.920 -2.788 -0.055
F -0.076 -6.116 0.931
H -1.897 2.125 0.615
C 0.573 2.102 -1.519
H 1.745 -2.295 -0.552
H -0.169 2.010 -2.305
O -1.213 4.261 0.935
H 0.798 2.016 0.585
C 1.873 2.073 -1.817
H 2.629 2.132 -1.042
C -1.190 -4.064 1.215
H -2.138 -0.132 0.685
H -1.997 -4.579 1.715

Vibrational wavenumbers, cm⁻¹: 6, 34, 54, 66, 85, 98, 151, 165, 198, 231, 240, 335, 353, 381, 403, 415, 423, 439, 477, 500, 525, 534, 573, 630, 639, 644, 655, 665, 721, 804, 813, 822, 851, 855, 902, 931, 940, 949, 964, 969, 1025, 1031, 1032, 1049, 1080, 1113, 1140, 1178, 1207, 1219, 1262, 1278, 1301, 1307, 1318, 1324, 1350, 1363, 1388, 1444, 1448, 1458, 1528, 1552, 1635, 1657, 1676, 1706, 2914, 3136, 3159, 3174, 3177, 3184, 3190, 3212, 3213, 3235, 3622, 3811, 3856
Zero-point energy: 143.5 kcal/mol
Entropy at 298.15 K (vibrations below 60 cm^-1 counted as 60): 527.3 J/(mol K)
Rotational constants (GHz): 1.535, 0.179, 0.163

**C=C[C@H](N/C=C\c1ccc(F)cc1)B(O)O, C11H13BFNO2**

29
C=C[C@H](N/C=C\c1ccc(F)cc1)B(O)O
C 1.638 -0.158 -2.831
H -0.880 -1.119 -4.884
O 1.294 -0.210 4.496
C -0.189 0.301 2.489
C -1.131 -0.034 -3.033
C -1.267 -1.805 1.621
H -1.811 1.732 1.071
H 2.143 -0.043 4.909
B 1.182 0.406 3.291
H 2.716 -0.202 -2.782
H -0.960 -1.392 3.650
C -0.507 0.541 -1.917
H -0.840 1.048 2.962
H 1.946 1.521 1.949
H -2.208 0.017 -3.117
C -1.334 1.190 -0.896
C 0.890 0.480 -1.846
H -1.712 -2.770 1.810
H 0.517 0.049 0.566
C 0.976 -0.729 -3.900
H -1.185 -1.491 0.589
H -2.261 1.632 -1.232
H 1.410 0.977 -1.040
C -0.401 -0.672 -4.026
C -0.852 -1.041 2.631
O 2.212 1.136 2.792
N 0.016 0.744 1.107
F 1.691 -1.348 -4.855
C -1.094 1.240 0.426

Vibrational wavenumbers, cm⁻¹: 23, 30, 56, 64, 90, 118, 133, 173, 199, 246, 288, 316, 332, 392, 415, 424, 438, 462, 488, 532, 553, 568, 612, 632, 651, 679, 710, 721, 752, 769, 797, 837, 848, 870, 872, 932, 956, 964, 976, 984, 1022, 1026, 1033, 1039, 1056, 1113, 1123, 1177, 1179, 1199, 1224, 1266, 1267, 1312, 1321, 1327, 1339, 1394, 1430, 1434, 1454, 1455, 1495, 1553, 1631, 1656, 1684, 1699, 2991, 3147, 3165, 3172, 3184, 3191, 3192, 3215, 3215, 3240, 3515, 3775, 3856
Zero-point energy: 143.9 kcal/mol
Entropy at 298.15 K (vibrations below 60 cm^-1 counted as 60): 521.7 J/(mol K)
Rotational constants (GHz): 0.982, 0.231, 0.216